Computed tautomers (gas phase, 298.15 K, ±0.02 eV):

tautomer A	tautomer B	ΔH (A to B) (eV)	ΔG (A to B) (eV)	B at equilibrium (%)
CS(=O)(=O)CNC(=O)OC[N+](=O)[O-]	CS(=O)(=O)CN=C(O)OC[N+](=O)[O-]	0.682	0.726	<1
CS(=O)(=O)CNC(=O)OC[N+](=O)[O-]	CS(=O)(=O)CNC(=O)OC=[N+]([O-])O	0.728	0.716	<1
CS(=O)(=O)CNC(=O)OC[N+](=O)[O-]	CS(=O)(=O)CN=C(O)OC=[N+]([O-])O	1.430	1.455	<1